Computed vibrations (gas phase, harmonic)

**N[C@@H]1C[C@H](CNc2cncc3snnc23)CS1, C10H13N5S2**

Frequencies (harmonic, cm-1): 25, 38, 58, 92, 130, 162, 182, 196, 212, 269, 287, 308, 334, 368, 391, 407, 471, 505, 517, 525, 565, 588, 626, 629, 645, 718, 739, 751, 772, 774, 786, 804, 852, 883, 896, 903, 916, 925, 954, 997, 1012, 1055, 1071, 1129, 1154, 1156, 1169, 1177, 1215, 1239, 1250, 1258, 1282, 1296, 1313, 1334, 1347, 1354, 1359, 1363, 1374, 1402, 1438, 1475, 1486, 1493, 1525, 1558, 1601, 1640, 1643, 2987, 3019, 3039, 3048, 3070, 3073, 3111, 3131, 3193, 3196, 3357, 3487, 3585
Zero-point energy: 148.2 kcal/mol
Entropy at 298.15 K (vibrations below 60 cm^-1 counted as 60): 512.3 J/(mol K)
Rotational constants (GHz): 0.815, 0.211, 0.178

**CNCO[C@@]1(N)CN1, C4H11N3O**

Frequencies (harmonic, cm-1): 63, 81, 159, 206, 240, 251, 356, 393, 424, 482, 500, 640, 696, 799, 856, 887, 912, 969, 974, 987, 1009, 1031, 1053, 1125, 1159, 1202, 1247, 1257, 1307, 1309, 1350, 1404, 1430, 1460, 1497, 1500, 1513, 1520, 1536, 1670, 3002, 3072, 3079, 3124, 3129, 3140, 3235, 3500, 3529, 3555, 3581
Zero-point energy: 104.9 kcal/mol
Entropy at 298.15 K (vibrations below 60 cm^-1 counted as 60): 383.2 J/(mol K)
Rotational constants (GHz): 3.715, 1.378, 1.261

**CON1C[C@@H](C(C)=O)CC1=O, C7H11NO3**

Frequencies (harmonic, cm-1): 32, 64, 85, 101, 127, 163, 176, 199, 285, 316, 324, 440, 473, 523, 576, 609, 628, 657, 773, 842, 912, 956, 970, 1006, 1027, 1089, 1097, 1136, 1179, 1183, 1201, 1222, 1236, 1252, 1273, 1277, 1320, 1379, 1404, 1412, 1465, 1471, 1476, 1486, 1488, 1519, 1539, 1774, 1798, 3039, 3043, 3046, 3053, 3057, 3115, 3124, 3129, 3136, 3159, 3166
Zero-point energy: 112.9 kcal/mol
Entropy at 298.15 K (vibrations below 60 cm^-1 counted as 60): 447.6 J/(mol K)
Rotational constants (GHz): 2.420, 0.642, 0.541

**CCc1nccc2c(NC(=O)NC#Cc3nnsn3)ccnc12, C14H11N7OS**

Frequencies (harmonic, cm-1): 19, 27, 30, 46, 56, 66, 84, 89, 120, 144, 164, 172, 214, 247, 262, 292, 315, 332, 350, 378, 388, 454, 473, 490, 509, 514, 521, 532, 539, 549, 568, 612, 624, 630, 670, 717, 737, 747, 782, 793, 813, 819, 824, 842, 868, 878, 885, 911, 977, 983, 990, 995, 1028, 1065, 1083, 1095, 1143, 1149, 1203, 1214, 1219, 1253, 1273, 1280, 1308, 1348, 1354, 1358, 1381, 1404, 1424, 1428, 1451, 1478, 1490, 1506, 1515, 1524, 1542, 1586, 1606, 1637, 1663, 1803, 2323, 3042, 3072, 3114, 3123, 3136, 3167, 3173, 3192, 3256, 3608, 3631
Zero-point energy: 154.0 kcal/mol
Entropy at 298.15 K (vibrations below 60 cm^-1 counted as 60): 618.9 J/(mol K)
Rotational constants (GHz): 0.349, 0.136, 0.099

**C[C@@H](CC(C)(C)C)N1CC[C@H](SCc2cc(O)c(CO)s2)C1, C17H29NO2S2**

Frequencies (harmonic, cm-1): 8, 17, 21, 30, 31, 68, 73, 95, 107, 134, 160, 177, 186, 207, 214, 242, 249, 259, 268, 275, 279, 292, 308, 319, 325, 343, 366, 376, 382, 385, 399, 423, 443, 451, 475, 494, 550, 558, 595, 624, 636, 644, 664, 690, 730, 742, 758, 780, 831, 840, 868, 895, 902, 912, 940, 941, 951, 957, 960, 963, 994, 1012, 1018, 1024, 1041, 1061, 1074, 1081, 1094, 1118, 1134, 1142, 1151, 1167, 1181, 1196, 1219, 1221, 1229, 1241, 1248, 1258, 1272, 1274, 1288, 1292, 1320, 1323, 1330, 1333, 1346, 1371, 1374, 1379, 1395, 1400, 1405, 1406, 1412, 1421, 1434, 1461, 1480, 1483, 1486, 1489, 1491, 1497, 1503, 1507, 1510, 1513, 1515, 1524, 1524, 1526, 1544, 1628, 2862, 2903, 2933, 3016, 3020, 3026, 3031, 3042, 3046, 3049, 3057, 3059, 3066, 3078, 3092, 3092, 3095, 3097, 3100, 3103, 3107, 3116, 3123, 3128, 3132, 3139, 3214, 3715, 3818
Zero-point energy: 278.0 kcal/mol
Entropy at 298.15 K (vibrations below 60 cm^-1 counted as 60): 686.7 J/(mol K)
Rotational constants (GHz): 0.513, 0.091, 0.089

**FC=C=Cc1ccccc1, C9H7F**

Frequencies (harmonic, cm-1): 40, 72, 164, 172, 292, 333, 407, 413, 515, 595, 626, 657, 702, 753, 802, 827, 857, 895, 938, 990, 1007, 1013, 1020, 1050, 1102, 1174, 1177, 1198, 1226, 1306, 1339, 1358, 1440, 1497, 1534, 1632, 1650, 2021, 3140, 3176, 3182, 3191, 3200, 3210, 3218
Zero-point energy: 81.6 kcal/mol
Entropy at 298.15 K (vibrations below 60 cm^-1 counted as 60): 387.2 J/(mol K)
Rotational constants (GHz): 3.899, 0.626, 0.554